**Bond dissociation enthalpies of ClCNCBr (calculated, isolated molecules, 298.15 K, ±1.7 kJ/mol)**

bond	radicals formed	bond dissociation enthalpy (kJ/mol)
C-Br	[CH2]NCCl + [Br]	271.7
C-Cl	[Cl] + [CH2]NCBr	326.1
C-N	[CH2]Cl + [NH]CBr	359.3
C-N	[NH]CCl + [CH2]Br	362.5
C-H	Cl[CH]NCBr + [H]	392.8
C-H	ClCN[CH]Br + [H]	398.3
N-H	ClC[N]CBr + [H]	416.8